Calculated conformers (isolated molecules, atoms numbered as in the SMILES, hydrogens last, from a machine-learned potential, ±0.1 kcal/mol):

**N[C@@H]1CCC=C1C1CCC1**

{"conformer": "1", "shape": "H11-N1-C2-C3 65°; C5-C6-C7-C8 -108°", "relative_energy_kcal_per_mol": 0.00}
{"conformer": "2", "shape": "H11-N1-C2-C3 63°; C5-C6-C7-C8 -2°", "relative_energy_kcal_per_mol": 0.53}
{"conformer": "3", "shape": "H11-N1-C2-C3 66°; C5-C6-C7-C8 4°", "relative_energy_kcal_per_mol": 0.63}
{"conformer": "4", "shape": "H11-N1-C2-C3 172°; C5-C6-C7-C8 -2°", "relative_energy_kcal_per_mol": 0.84}
{"conformer": "5", "shape": "H11-N1-C2-C3 -67°; C5-C6-C7-C8 -92°", "relative_energy_kcal_per_mol": 1.12}

**CC[C@@H]1CC[C@@H]2CCC[C@@]2(O)N1**

{"conformer": "1", "shape": "C1-C2-C3-C4 180°; C9-C10-O11-H30 57°; C2 on C3 axial; C7 on C6 equatorial; C9 on C10 equatorial; O11 on C10 axial", "relative_energy_kcal_per_mol": 0.00}
{"conformer": "2", "shape": "C1-C2-C3-C4 178°; C9-C10-O11-H30 -41°; C2 on C3 axial; C7 on C6 equatorial; C9 on C10 equatorial; O11 on C10 axial", "relative_energy_kcal_per_mol": 0.16}
{"conformer": "3", "shape": "C1-C2-C3-C4 -70°; C9-C10-O11-H30 -40°; C2 on C3 axial; C7 on C6 equatorial; C9 on C10 equatorial; O11 on C10 axial", "relative_energy_kcal_per_mol": 0.85}
{"conformer": "4", "shape": "C1-C2-C3-C4 -68°; C9-C10-O11-H30 96°", "relative_energy_kcal_per_mol": 1.23}
{"conformer": "5", "shape": "C1-C2-C3-C4 56°; C9-C10-O11-H30 95°", "relative_energy_kcal_per_mol": 1.56}

**CC[C@@H]1CC[C@H]2CCC[C@@]2(O)N1**

{"conformer": "1", "shape": "C1-C2-C3-C4 -179°; C9-C10-O11-H30 175°; C2 on C3 equatorial; C7 on C6 equatorial; C9 on C10 axial; O11 on C10 equatorial", "relative_energy_kcal_per_mol": 0.00}
{"conformer": "2", "shape": "C1-C2-C3-C4 -66°; C9-C10-O11-H30 175°; C2 on C3 equatorial; C7 on C6 equatorial; C9 on C10 axial; O11 on C10 equatorial", "relative_energy_kcal_per_mol": 0.25}
{"conformer": "3", "shape": "C1-C2-C3-C4 -173°; C9-C10-O11-H30 67°; C2 on C3 equatorial; C7 on C6 equatorial; C9 on C10 axial; O11 on C10 equatorial", "relative_energy_kcal_per_mol": 1.13}
{"conformer": "4", "shape": "C1-C2-C3-C4 -62°; C9-C10-O11-H30 67°; C2 on C3 equatorial; C7 on C6 equatorial; C9 on C10 axial; O11 on C10 equatorial", "relative_energy_kcal_per_mol": 1.40}
{"conformer": "5", "shape": "C1-C2-C3-C4 66°; C9-C10-O11-H30 67°; C2 on C3 equatorial; C7 on C6 equatorial; C9 on C10 axial; O11 on C10 equatorial", "relative_energy_kcal_per_mol": 2.05}

**CC[C@@H]1CC[C@H]2CCC[C@]2(O)N1**

{"conformer": "1", "shape": "C1-C2-C3-C4 -175°; C9-C10-O11-H30 167°; C2 on C3 equatorial; C7 on C6 equatorial; C9 on C10 equatorial; O11 on C10 axial", "relative_energy_kcal_per_mol": 0.00}
{"conformer": "2", "shape": "C1-C2-C3-C4 -64°; C9-C10-O11-H30 167°; C2 on C3 equatorial; C7 on C6 equatorial; C9 on C10 equatorial; O11 on C10 axial", "relative_energy_kcal_per_mol": 0.21}
{"conformer": "3", "shape": "C1-C2-C3-C4 -176°; C9-C10-O11-H30 48°; C2 on C3 equatorial; C7 on C6 equatorial; C9 on C10 equatorial; O11 on C10 axial", "relative_energy_kcal_per_mol": 0.62}
{"conformer": "4", "shape": "C1-C2-C3-C4 60°; C9-C10-O11-H30 166°; C2 on C3 equatorial; C7 on C6 equatorial; C9 on C10 equatorial; O11 on C10 axial", "relative_energy_kcal_per_mol": 0.78}
{"conformer": "5", "shape": "C1-C2-C3-C4 -62°; C9-C10-O11-H30 -77°; C2 on C3 equatorial; C7 on C6 equatorial; C9 on C10 equatorial; O11 on C10 axial", "relative_energy_kcal_per_mol": 0.88}

**C[C@@H]1C[C@@](Oc2ccccc2)(C(N)=O)CCS1**

{"conformer": "1", "shape": "C3-C4-O5-C6 -177°; C4-O5-C6-C7 -21°; C3-C4-C12-N13 -74°; C4-C12-N13-H29 -17°; C1 on C2 equatorial; O5 on C4 equatorial; C12 on C4 axial", "relative_energy_kcal_per_mol": 0.00}
{"conformer": "2", "shape": "C3-C4-O5-C6 52°; C4-O5-C6-C7 -160°; C3-C4-C12-N13 -157°; C4-C12-N13-H29 15°", "relative_energy_kcal_per_mol": 2.33}
{"conformer": "3", "shape": "C3-C4-O5-C6 180°; C4-O5-C6-C7 -14°; C3-C4-C12-N13 -81°; C4-C12-N13-H29 -15°", "relative_energy_kcal_per_mol": 3.04}

**CC(=O)O/C=C\Cc1cccs1**

{"conformer": "1", "shape": "C1-C2-O4-C5 178°; C2-O4-C5-C6 178°; C5-C6-C7-C8 105°; C6-C7-C8-C9 116°", "relative_energy_kcal_per_mol": 0.00}
{"conformer": "2", "shape": "C1-C2-O4-C5 180°; C2-O4-C5-C6 179°; C5-C6-C7-C8 120°; C6-C7-C8-C9 -101°", "relative_energy_kcal_per_mol": 0.54}
{"conformer": "3", "shape": "C1-C2-O4-C5 180°; C2-O4-C5-C6 -180°; C5-C6-C7-C8 114°; C6-C7-C8-C9 -99°", "relative_energy_kcal_per_mol": 0.55}
{"conformer": "4", "shape": "C1-C2-O4-C5 -179°; C2-O4-C5-C6 -179°; C5-C6-C7-C8 -118°; C6-C7-C8-C9 80°", "relative_energy_kcal_per_mol": 0.59}
{"conformer": "5", "shape": "C1-C2-O4-C5 -178°; C2-O4-C5-C6 -173°; C5-C6-C7-C8 119°; C6-C7-C8-C9 -88°", "relative_energy_kcal_per_mol": 0.61}